Geometry (calculated, isolated molecules, Å, at the energy minimum)

C#CC/C=C\[C@@H](OC=C)N(C)C, C10H15NO

27
C#CC/C=C\[C@@H](OC=C)N(C)C
H -2.1464 -0.7869 -2.0193
H -0.7029 0.4102 1.9474
C -0.1966 -2.0038 -0.6005
H 0.5759 1.6321 -3.6268
H -0.6898 1.2951 -0.3657
C 0.3328 -2.0698 3.6747
H 0.3609 1.0880 3.1855
H 0.7083 2.9190 -0.8198
C -0.0820 0.4186 -0.6164
C 0.7373 2.8268 -1.8936
C 1.2356 0.4503 0.1171
H -0.8176 -2.8111 -0.2166
C 0.5070 1.6862 -2.5491
H -2.7877 -1.4943 -0.5235
H 0.3639 -3.0123 4.1618
H 2.3824 0.4116 1.8530
N -0.8608 -0.7389 -0.3196
H -2.6574 0.2611 -0.6835
C -2.1801 -0.6871 -0.9291
H 0.7611 -2.0384 -0.0874
H 2.1138 0.5244 -0.5112
H -0.0359 -2.1633 -1.6726
H 0.9812 3.7026 -2.4730
C 0.2865 -0.9979 3.1255
C 1.3807 0.4006 1.4406
O 0.1695 0.4811 -2.0382
C 0.2603 0.2961 2.4403

Rotational constants (GHz): 1.446, 0.596, 0.480

CCOc1ccc(NC(=O)c2ccccc2C)cc1, C16H17NO2

36
CCOc1ccc(NC(=O)c2ccccc2C)cc1
H -3.5204 0.7836 -0.1781
C -0.9559 1.5819 0.0076
H 4.9891 -5.1076 -0.7025
H 3.3748 -3.3681 -2.6335
C -4.5794 2.4092 0.7327
C -2.1710 2.3073 0.5010
C -3.1993 4.2108 1.5310
C 1.9824 -1.5081 -1.1658
H -1.6846 -0.0571 0.9335
H 3.9442 -5.7136 -1.9916
N -0.9471 0.2522 0.3244
H -5.5523 1.9674 0.5733
O -0.0719 2.1384 -0.6201
H 0.7834 -3.9127 0.8800
H -0.8073 5.0910 1.9575
H 1.1448 0.4579 -1.3934
H -0.8561 -2.1297 1.3636
H -0.2715 4.5296 0.3636
C -3.4332 1.7413 0.3188
C -0.0605 -1.9515 0.6506
H -3.1115 5.1742 2.0159
C 0.8515 -2.9542 0.3866
H 2.7699 -1.3115 -1.8766
C 0.0326 -0.7107 0.0110
H -5.3384 4.1772 1.6828
C 1.0594 -0.4950 -0.9001
C 1.8852 -2.7381 -0.5265
C -2.0388 3.5671 1.1058
C 3.7908 -3.6017 -1.6495
H 5.4034 -4.7988 -2.3937
C -4.4578 3.6475 1.3475
C 4.5807 -4.8859 -1.6861
O 2.7359 -3.7832 -0.7165
C -0.7012 4.2203 1.3136
H 4.4192 -2.7635 -1.3366
H 0.0109 3.5344 1.7698

Rotational constants (GHz): 1.358, 0.130, 0.123

CN([C@@H]1CCCNC1)[C@@]12CNCC[C@@H]1CC[C@H]1CCCCN[C@@H]1S2, C19H36N4S

60
CN([C@@H]1CCCNC1)[C@@]12CNCC[C@@H]1CC[C@H]1CCCCN[C@@H]1S2
N -1.6237 -1.7934 3.2457
H 0.5515 -1.4258 -3.1187
C 0.0360 2.7945 1.8648
C -1.4448 -2.9284 1.1095
H -2.4853 3.3768 1.0899
H -3.2153 0.4758 -0.9684
H -2.9731 -1.7044 0.2471
C -1.4292 2.9411 -0.5769
H -3.1328 -3.0548 2.4261
C 2.5976 1.2422 -0.4673
C -2.0363 -2.9820 2.5079
N -1.7794 3.8279 0.5187
H 0.1086 4.6449 0.7527
H 0.7111 0.9017 1.1865
H 2.3908 -3.4308 -3.6235
C -0.8778 1.5679 -0.1243
C -2.1312 -0.5728 2.6276
H 1.2645 2.8434 -1.0144
H -0.3545 -2.9491 1.1901
H -1.7493 -3.8085 0.5411
H 0.7571 -3.6914 -1.9335
C 1.5881 2.3327 -0.1077
H 3.5328 1.7272 -0.7580
H 2.8261 0.6719 0.4413
N 0.5770 -1.6252 -2.1272
H -3.6462 1.8713 0.0375
C -3.2182 0.8707 0.0547
H -1.8332 0.2820 3.2336
C 0.3906 1.8327 0.7195
H 0.9436 3.0207 2.4297
H -3.2305 -0.5697 2.5559
C 0.8836 -0.4316 -1.3560
H 4.3941 -1.8822 -3.2523
C 3.3804 -1.6565 -2.9185
H -1.4367 -1.5990 -0.6027
H -0.9020 4.7165 2.1868
H -3.8790 0.2535 0.6573
H 2.1786 0.7904 -2.5273
C -1.8896 -1.6591 0.3868
H 3.5295 -1.3170 -0.7835
H 2.1202 3.0752 0.4923
C -0.6069 4.0778 1.3544
C 3.4303 -0.7311 -1.7034
H -0.6603 2.3000 2.5441
H -1.9494 -1.8499 4.2008
C 2.2504 0.2448 -1.5795
H 0.7952 -0.7196 -0.3050
H 4.3327 -0.1186 -1.7635
C -1.5319 -0.4298 1.2303
H -0.4547 -0.4463 1.3808
H -2.2842 2.8092 -1.2375
C 1.3818 -2.8020 -1.8246
S -0.4653 0.7470 -1.7435
H -1.6835 -3.8629 3.0438
N -1.8927 0.8775 0.6604
H 3.3081 -3.6745 -2.1538
H -0.6589 3.4319 -1.1698
H 2.9066 -1.1198 -3.7441
H 1.6429 -2.7415 -0.7665
C 2.6467 -2.9713 -2.6663

Rotational constants (GHz): 0.275, 0.204, 0.144